Calculated bond strengths (gas phase, 298.15 K, ±2 kJ/mol)

CSC1CN1C

bond,radicals formed,bond dissociation enthalpy (kJ/mol)
C-H,CSC1[CH]N1C + hydrogen atom ([H]),434
C-H,CS[C]1CN1C + hydrogen atom ([H]),412
C-H,[CH2]N1CC1SC + hydrogen atom ([H]),402
C-H,[CH2]SC1CN1C + hydrogen atom ([H]),397
C-S,C[S] + CN1[CH]C1,329
C-N,CSC1C[N]1 + methyl radical ([CH3]),326
C-S,methyl radical ([CH3]) + CN1CC1[S],295

C#Cc1c[nH]c(C=C)n1

bond,radicals formed,bond dissociation enthalpy (kJ/mol)
C-C,[C]#C + C=Cc1n[c]c[nH]1,603
C-H,[C]#Cc1c[nH]c(C=C)n1 + hydrogen atom ([H]),537
C-C,C#Cc1c[nH][c]n1 + vinyl radical ([CH]=C),513
C-H,C#Cc1[c][nH]c(C=C)n1 + hydrogen atom ([H]),506
C-H,[CH]=Cc1nc(C#C)c[nH]1 + hydrogen atom ([H]),463
C-H,C#Cc1c[nH]c([C]=C)n1 + hydrogen atom ([H]),448
N-H,C#CC1=C[N]C(C=C)=N1 + hydrogen atom ([H]),366

CC=CCc1ccccc1

bond,radicals formed,bond dissociation enthalpy (kJ/mol)
C-H,CC=CCc1cc[c]cc1 + hydrogen atom ([H]),472
C-H,CC=CCc1[c]cccc1 + hydrogen atom ([H]),471
C-H,CC=CCc1c[c]ccc1 + hydrogen atom ([H]),470
C-H,C[C]=CCc1ccccc1 + hydrogen atom ([H]),454
C-H,CC=[C]Cc1ccccc1 + hydrogen atom ([H]),454
C-C,methyl radical ([CH3]) + [CH]=CCc1ccccc1,426
C-C,[CH]=CC + benzyl radical ([CH2]c1ccccc1),371
C-C,[CH2]C=CC + phenyl radical ([c]1ccccc1),368
C-H,[CH2]C=CCc1ccccc1 + hydrogen atom ([H]),366
C-H,CC=C[CH]c1ccccc1 + hydrogen atom ([H]),326

Fc1coc(C(F)(F)F)n1

bond,radicals formed,bond dissociation enthalpy (kJ/mol)
C-F,fluorine atom ([F]) + FC(F)(F)c1n[c]co1,540
C-H,Fc1[c]oc(C(F)(F)F)n1 + hydrogen atom ([H]),520
C-F,F[C](F)c1nc(F)co1 + fluorine atom ([F]),488
C-C,Fc1co[c]n1 + F[C](F)F,463

COCC(=O)NCCl

bond,radicals formed,bond dissociation enthalpy (kJ/mol)
N-H,COCC(=O)[N]CCl + hydrogen atom ([H]),476
C-N,COC[C]=O + [NH]CCl,412
C-N,COCC([NH])=O + [CH2]Cl,411
C-H,[CH2]OCC(=O)NCCl + hydrogen atom ([H]),408
C-H,COCC(=O)N[CH]Cl + hydrogen atom ([H]),396
C-H,CO[CH]C(=O)NCCl + hydrogen atom ([H]),370
C-C,[CH2]OC + O=[C]NCCl,363
C-O,methoxy radical (C[O]) + [CH2]C(=O)NCCl,354
C-O,methyl radical ([CH3]) + [O]CC(=O)NCCl,352
C-Cl,[CH2]NC(=O)COC + chlorine atom ([Cl]),326

N#Cc1cscc1C(=O)O

bond,radicals formed,bond dissociation enthalpy (kJ/mol)
C-C,[C]#N + O=C(O)c1[c]csc1,562
C-H,N#Cc1cs[c]c1C(=O)O + hydrogen atom ([H]),501
C-H,N#Cc1[c]scc1C(=O)O + hydrogen atom ([H]),500
O-H,N#Cc1cscc1C([O])=O + hydrogen atom ([H]),464
C-O,N#Cc1cscc1[C]=O + hydroxyl radical ([OH]),458
C-C,N#Cc1[c]csc1 + O=[C]O,453

C#Cc1ccc2ccccc2c1

bond,radicals formed,bond dissociation enthalpy (kJ/mol)
C-C,[C]#C + [c]1ccc2ccccc2c1,586
C-H,[C]#Cc1ccc2ccccc2c1 + hydrogen atom ([H]),544
C-H,C#Cc1[c]c2ccccc2cc1 + hydrogen atom ([H]),478
C-H,C#Cc1[c]cc2ccccc2c1 + hydrogen atom ([H]),477
C-H,C#Cc1ccc2ccc[c]c2c1 + hydrogen atom ([H]),474
C-H,C#Cc1c[c]c2ccccc2c1 + hydrogen atom ([H]),474
C-H,C#Cc1ccc2[c]cccc2c1 + hydrogen atom ([H]),474
C-H,C#Cc1ccc2cc[c]cc2c1 + hydrogen atom ([H]),472
C-H,C#Cc1ccc2c[c]ccc2c1 + hydrogen atom ([H]),472